## Calculated electron affinities of radicals (gas phase, 298.15 K, from a machine-learned potential, ±2 kJ/mol)

radical: anion; electron affinity (kJ/mol)
[NH]C(=O)NCc1ccccc1: [NH-]C(=O)NCc1ccccc1; 262.9
NC(=O)[N]Cc1ccccc1: NC(=O)[N-]Cc1ccccc1; 254.1
CS[CH]C(=O)Cl: CS[CH-]C(=O)Cl; 238.2